## Conformers, calculated (gas phase, atoms numbered as in the SMILES, hydrogens last, ±0.1 kcal/mol)

### C[C@H]1CCC[C@H]2NCc3csnc3[C@@H]2CC1

| conformer | shape | energy above the lowest (kcal/mol) |
| --- | --- | --- |
| 1 | differs in other angles | 0.00 |
| 2 | differs in other angles | 0.62 |
| 3 | differs in other angles | 0.69 |
| 4 | differs in other angles | 0.84 |
| 5 | differs in other angles | 5.87 |

### C[C@H]1CCC[C@@H]2NCc3csnc3[C@H]2CC1

| conformer | shape | energy above the lowest (kcal/mol) |
| --- | --- | --- |
| 1 | differs in other angles | 0.00 |
| 2 | differs in other angles | 2.19 |
| 3 | differs in other angles | 3.10 |
| 4 | differs in other angles | 3.16 |
| 5 | differs in other angles | 5.91 |